**Bond dissociation enthalpies (computed, isolated molecules, 298.15 K, machine-learned potential, ±0.5 kcal/mol)**

N#CCC(=O)C(=O)CC(F)F:

bond	radicals formed	bond dissociation enthalpy (kcal/mol)
C-C	[CH2]C#N + O=[C]C(=O)CC(F)F	73.7
C-C	N#CC[C]=O + O=[C]CC(F)F	74.9
C-C	N#CCC(=O)[C]=O + [CH2]C(F)F	84.2
C-C	[CH2]C(=O)C(=O)CC#N + F[CH]F	85.7
C-H	N#C[CH]C(=O)C(=O)CC(F)F + [H] (hydrogen atom)	89.1
C-H	N#CCC(=O)C(=O)[CH]C(F)F + [H] (hydrogen atom)	95.2
C-H	N#CCC(=O)C(=O)C[C](F)F + [H] (hydrogen atom)	102.2
C-C	[C]#N + [CH2]C(=O)C(=O)CC(F)F	109.0
C-F	N#CCC(=O)C(=O)C[CH]F + [F] (fluorine atom)	119.7

CC(=O)NCCC(C)CN:

bond	radicals formed	bond dissociation enthalpy (kcal/mol)
C-C	C[CH]CCNC(C)=O + [CH2]N	82.1
C-C	[CH2]NC(C)=O + [CH2]C(C)CN	84.6
C-N	[CH2]C(C)CCNC(C)=O + [NH2] (amino radical)	86.8
C-C	[CH3] (methyl radical) + CC(CN)CCN[C]=O	87.8
C-C	CC(=O)NCC[CH]CN + [CH3] (methyl radical)	88.0
C-C	[CH2]CNC(C)=O + C[CH]CN	90.4
C-H	CC(=O)N[CH]CC(C)CN + [H] (hydrogen atom)	90.5
C-H	CC(=O)NCCC(C)[CH]N + [H] (hydrogen atom)	92.0
C-H	C[C](CN)CCNC(C)=O + [H] (hydrogen atom)	95.3
C-N	CC([NH])=O + [CH2]CC(C)CN	97.4
C-N	C[C]=O (acetyl radical) + CC(CN)CC[NH]	97.6
C-H	CC(=O)NC[CH]C(C)CN + [H] (hydrogen atom)	98.5
C-H	[CH2]C(=O)NCCC(C)CN + [H] (hydrogen atom)	100.7
N-H	CC(=O)NCCC(C)C[NH] + [H] (hydrogen atom)	101.1
C-H	[CH2]C(CN)CCNC(C)=O + [H] (hydrogen atom)	101.4
N-H	CC(=O)[N]CCC(C)CN + [H] (hydrogen atom)	108.4

FC(Cl)c1ccco1:

bond	radicals formed	bond dissociation enthalpy (kcal/mol)
C-Cl	F[CH]c1ccco1 + [Cl] (chlorine atom)	70.5
C-H	F[C](Cl)c1ccco1 + [H] (hydrogen atom)	88.0
C-F	[F] (fluorine atom) + Cl[CH]c1ccco1	95.6
C-C	F[CH]Cl + [c]1ccco1	109.0
C-H	FC(Cl)c1c[c]co1 + [H] (hydrogen atom)	120.3
C-H	FC(Cl)c1cc[c]o1 + [H] (hydrogen atom)	120.3
C-H	FC(Cl)c1[c]cco1 + [H] (hydrogen atom)	120.4